## Conformers, calculated (isolated molecules, atoms numbered as in the SMILES, hydrogens last, ±0.4 kJ/mol)

### CS(=O)(=O)c1conc1CC(=O)c1nnc[nH]1

| conformer | shape | relative energy (kJ/mol) |
| --- | --- | --- |
| 1 | C1-S2-C5-C6 -84°; N8-C9-C10-C11 120°; C9-C10-C11-O12 -7°; C10-C11-C13-N14 2° | 0.0 |
| 2 | C1-S2-C5-C6 -86°; N8-C9-C10-C11 117°; C9-C10-C11-O12 -1°; C10-C11-C13-N14 2° | 0.0 |
| 3 | C1-S2-C5-C6 92°; N8-C9-C10-C11 -50°; C9-C10-C11-O12 119°; C10-C11-C13-N14 -6° | 0.1 |
| 4 | C1-S2-C5-C6 115°; N8-C9-C10-C11 122°; C9-C10-C11-O12 -62°; C10-C11-C13-N14 2° | 1.3 |

### C#CCCC(=O)NCC

| conformer | shape | relative energy (kJ/mol) |
| --- | --- | --- |
| 1 | C2-C3-C4-C5 66°; C3-C4-C5-O6 60°; C4-C5-N7-C8 172°; C5-N7-C8-C9 -80° | 0.0 |
| 2 | C2-C3-C4-C5 70°; C3-C4-C5-O6 90°; C4-C5-N7-C8 169°; C5-N7-C8-C9 -77° | 0.9 |
| 3 | C2-C3-C4-C5 180°; C3-C4-C5-O6 -3°; C4-C5-N7-C8 176°; C5-N7-C8-C9 -81° | 1.6 |
| 4 | C2-C3-C4-C5 73°; C3-C4-C5-O6 106°; C4-C5-N7-C8 175°; C5-N7-C8-C9 84° | 2.7 |
| 5 | C2-C3-C4-C5 70°; C3-C4-C5-O6 92°; C4-C5-N7-C8 171°; C5-N7-C8-C9 166° | 3.5 |

### O=C(O)[C@@H]1CNC[C@@H]2SCO[C@@H](CCO)[C@@H]21

| conformer | shape | relative energy (kJ/mol) |
| --- | --- | --- |
| 1 | O1-C2-O3-H17 0°; O1-C2-C4-C5 176°; O11-C12-C13-C14 -57°; C12-C13-C14-O15 -62°; C13-C14-O15-H32 177°; C2 on C4 equatorial; S9 on C8 equatorial; C12 on C16 axial; C7 on C8 axial; C13 on C12 equatorial; C4 on C16 equatorial | 0.0 |
| 2 | O1-C2-O3-H17 0°; O1-C2-C4-C5 178°; O11-C12-C13-C14 -57°; C12-C13-C14-O15 -62°; C13-C14-O15-H32 175°; C2 on C4 equatorial; S9 on C8 equatorial; C12 on C16 axial; C7 on C8 axial; C13 on C12 equatorial; C4 on C16 equatorial | 2.2 |
| 3 | O1-C2-O3-H17 1°; O1-C2-C4-C5 0°; O11-C12-C13-C14 -54°; C12-C13-C14-O15 -174°; C13-C14-O15-H32 -70°; C2 on C4 equatorial; S9 on C8 equatorial; C12 on C16 axial; C7 on C8 axial; C13 on C12 equatorial; C4 on C16 equatorial | 5.8 |
| 4 | O1-C2-O3-H17 0°; O1-C2-C4-C5 26°; O11-C12-C13-C14 -59°; C12-C13-C14-O15 70°; C13-C14-O15-H32 -55°; hydrogen bond O15-H···O11 2.06 Å | 7.6 |

### O=C(O)[C@@H]1CNC[C@@H]2SCO[C@@H](CCO)[C@H]21

| conformer | shape | relative energy (kJ/mol) |
| --- | --- | --- |
| 1 | O1-C2-O3-H17 1°; O1-C2-C4-C5 -109°; O11-C12-C13-C14 -49°; C12-C13-C14-O15 79°; C13-C14-O15-H32 -52°; hydrogen bond O15-H···O11 2.00 Å | 0.0 |
| 2 | O1-C2-O3-H17 -1°; O1-C2-C4-C5 98°; O11-C12-C13-C14 58°; C12-C13-C14-O15 81°; C13-C14-O15-H32 174° | 3.0 |
| 3 | O1-C2-O3-H17 -1°; O1-C2-C4-C5 105°; O11-C12-C13-C14 -52°; C12-C13-C14-O15 -169°; C13-C14-O15-H32 -174° | 3.9 |
| 4 | O1-C2-O3-H17 0°; O1-C2-C4-C5 100°; O11-C12-C13-C14 -53°; C12-C13-C14-O15 -173°; C13-C14-O15-H32 -173° | 4.1 |
| 5 | O1-C2-O3-H17 0°; O1-C2-C4-C5 -110°; O11-C12-C13-C14 60°; C12-C13-C14-O15 83°; C13-C14-O15-H32 171° | 6.1 |